Geometry and vibrations (computed, isolated molecules, Å, at the energy minimum)

CN[C@@H]1[C@@H](C=O)SS[C@H]1Cl, C5H8ClNOS2:

18
C5H8ClNOS2
H -0.53 -0.85 3.13
N -0.75 0.11 1.30
S -0.47 2.65 -0.43
H 0.81 -1.18 2.03
O 1.29 -1.84 -1.78
C -1.24 1.09 -0.84
C 1.03 0.14 -0.50
S 1.46 1.90 -0.67
H -0.81 -0.98 -0.45
H -0.39 0.99 1.66
C 1.36 -0.64 -1.76
C -0.47 0.00 -0.11
H 1.63 -0.29 0.30
C -0.27 -1.01 2.09
Cl -1.26 0.75 -2.60
H -2.28 1.13 -0.50
H 1.67 -0.05 -2.64
H -0.77 -1.92 1.76

Vibrational wavenumbers, cm⁻¹: 54, 72, 99, 129, 169, 178, 236, 254, 270, 322, 385, 425, 452, 507, 552, 652, 720, 767, 775, 804, 891, 978, 1017, 1052, 1078, 1129, 1150, 1168, 1198, 1223, 1229, 1270, 1304, 1358, 1392, 1466, 1498, 1505, 1526, 1768, 2977, 2986, 3071, 3084, 3087, 3137, 3139, 3527
Zero-point energy: 83.0 kcal/mol
Entropy at 298.15 K (vibrations below 60 cm^-1 counted as 60): 438.8 J/(mol K)
Rotational constants (GHz): 0.905, 0.826, 0.690

COc1cc(NO)c(C(C)=O)c(C(C)=O)c1Sc1ccccc1O, C17H17NO5S:

41
C17H17NO5S
H 2.81 2.09 -2.90
H 0.32 -3.54 2.23
C 0.01 -3.77 1.21
N 1.98 -2.55 -2.36
H -2.00 1.09 2.86
C -3.76 1.82 1.89
C -1.52 2.04 1.01
H 0.78 -1.21 4.03
O -1.03 -1.13 2.26
H -0.96 -3.31 1.05
C -2.03 2.72 -0.11
H -4.43 1.48 2.66
H 1.97 -1.76 2.81
H 1.72 -0.04 3.06
C 0.14 -0.99 2.00
C 1.23 0.81 -1.11
O 2.78 -2.11 -3.44
C 0.62 -0.79 0.58
H 1.15 1.96 -3.53
O -1.24 3.19 -1.10
O 1.32 2.12 -1.47
S 0.23 1.87 1.24
H -0.32 2.97 -0.92
H 2.27 -2.38 -4.21
C 1.78 2.42 -2.78
C 1.60 -1.54 -1.50
H 1.73 3.50 -2.86
C -4.26 2.48 0.76
C 0.69 0.54 0.16
O 1.83 -4.08 -0.26
H -3.77 3.44 -1.10
C -2.40 1.61 2.00
C 1.04 -3.27 0.22
H 2.43 -3.32 -1.89
H -0.04 -4.85 1.10
H -5.32 2.65 0.66
C 1.22 -1.01 3.05
C 1.07 -1.85 -0.22
C -3.40 2.92 -0.23
H 2.09 -0.02 -2.90
C 1.67 -0.21 -1.93

Vibrational wavenumbers, cm⁻¹: 16, 28, 50, 56, 63, 70, 100, 114, 140, 148, 165, 169, 182, 188, 195, 217, 235, 237, 262, 268, 281, 286, 308, 315, 331, 355, 374, 393, 411, 417, 479, 511, 519, 532, 552, 560, 564, 581, 589, 599, 638, 662, 685, 698, 714, 738, 758, 767, 778, 806, 850, 865, 870, 891, 962, 980, 990, 993, 1038, 1043, 1047, 1050, 1073, 1079, 1097, 1133, 1143, 1172, 1182, 1203, 1214, 1233, 1250, 1274, 1282, 1320, 1327, 1341, 1384, 1389, 1398, 1403, 1429, 1443, 1467, 1474, 1478, 1488, 1492, 1493, 1500, 1506, 1514, 1516, 1600, 1624, 1629, 1648, 1704, 1767, 3039, 3039, 3058, 3114, 3118, 3135, 3156, 3168, 3169, 3186, 3201, 3208, 3218, 3263, 3537, 3655, 3817
Zero-point energy: 197.9 kcal/mol
Entropy at 298.15 K (vibrations below 60 cm^-1 counted as 60): 670.0 J/(mol K)
Rotational constants (GHz): 0.321, 0.178, 0.135

CC(=O)CCC(O)(O)OC(C)=O, C7H12O5:

24
C7H12O5
H -1.29 0.65 0.48
O -0.71 1.20 -0.08
H -0.41 -1.51 0.00
H 1.31 -1.41 -0.33
C -0.67 0.46 -4.15
C -0.12 0.99 -2.86
H -0.08 -1.74 4.22
H -0.12 -0.43 -4.45
H -1.15 -0.36 4.51
C -0.47 -0.57 2.50
C 0.48 -0.90 0.15
O 0.22 2.13 -2.68
H 1.33 -1.57 2.03
O -1.57 -0.36 2.02
C 0.30 0.41 -0.58
C -0.27 -0.70 3.98
O -0.06 0.02 -1.94
O 1.49 1.09 -0.57
C 0.77 -0.72 1.64
H -1.71 0.17 -4.01
H 1.40 0.15 1.80
H 0.60 -0.13 4.30
H 1.33 1.91 -1.06
H -0.60 1.23 -4.92

Vibrational wavenumbers, cm⁻¹: 34, 49, 65, 90, 108, 110, 152, 185, 235, 255, 286, 354, 386, 438, 465, 497, 522, 542, 562, 611, 622, 639, 717, 778, 814, 879, 908, 940, 977, 999, 1035, 1041, 1073, 1084, 1154, 1172, 1212, 1235, 1284, 1303, 1374, 1386, 1407, 1411, 1418, 1454, 1473, 1479, 1482, 1487, 1487, 1529, 1760, 1785, 3042, 3048, 3066, 3076, 3087, 3119, 3136, 3143, 3168, 3182, 3662, 3714
Zero-point energy: 121.8 kcal/mol
Entropy at 298.15 K (vibrations below 60 cm^-1 counted as 60): 481.4 J/(mol K)
Rotational constants (GHz): 2.452, 0.447, 0.436

CO[C@](O)(CCCl)Oc1ccccc1, C10H13ClO3:

27
C10H13ClO3
C 2.42 -0.11 0.80
C -0.58 0.99 -1.52
C -2.28 0.29 1.66
O 0.32 0.91 0.75
H 2.82 0.88 0.99
C 2.71 -2.48 0.48
H -2.12 2.37 -2.12
H -0.28 -0.04 -1.74
C 0.50 -1.50 0.36
H -3.11 -0.39 1.74
Cl -1.42 1.28 -4.07
H 0.91 -3.58 0.10
H -2.62 0.66 -2.15
H -0.56 -1.61 0.23
C 3.25 -1.22 0.74
H -2.59 1.29 1.96
H 3.35 -3.35 0.43
O -1.20 2.45 0.28
O -1.88 0.27 0.29
H 0.25 1.65 -1.77
C 1.05 -0.25 0.61
H 4.31 -1.11 0.89
C -0.85 1.13 -0.03
H -1.46 -0.05 2.30
H -0.50 2.80 0.85
C -1.80 1.35 -2.33
C 1.34 -2.61 0.29

Vibrational wavenumbers, cm⁻¹: 18, 39, 49, 78, 94, 102, 116, 161, 196, 227, 266, 276, 343, 371, 404, 419, 428, 518, 590, 619, 653, 673, 707, 755, 781, 785, 806, 849, 877, 925, 971, 987, 1003, 1009, 1024, 1049, 1080, 1087, 1099, 1125, 1172, 1186, 1188, 1210, 1229, 1244, 1266, 1278, 1319, 1322, 1348, 1360, 1410, 1476, 1488, 1491, 1501, 1506, 1523, 1530, 1637, 1649, 3046, 3078, 3113, 3126, 3134, 3162, 3180, 3186, 3194, 3205, 3213, 3233, 3840
Zero-point energy: 136.7 kcal/mol
Entropy at 298.15 K (vibrations below 60 cm^-1 counted as 60): 510.4 J/(mol K)
Rotational constants (GHz): 0.821, 0.366, 0.304

OCC[C@H]1CCSCN1, C6H13NOS:

22
C6H13NOS
H 1.61 0.86 1.15
C 2.13 -1.17 0.70
H -0.84 0.13 1.51
C 1.59 0.19 0.29
H -1.55 0.75 -2.32
H -2.45 0.31 -0.15
H -0.43 2.15 0.15
C -1.65 1.44 -1.47
H 3.14 -1.09 1.11
C -0.46 -1.80 1.09
S 1.12 -1.95 1.98
C -0.33 1.49 -0.72
H 0.43 1.93 -1.37
H -0.42 -2.44 0.20
O -2.74 1.08 -0.66
H 2.18 -1.84 -0.17
H 0.17 -0.55 -1.13
H -1.22 -2.19 1.76
H -1.87 2.42 -1.88
C 0.17 0.12 -0.26
N -0.80 -0.46 0.68
H 2.24 0.62 -0.48

Vibrational wavenumbers, cm⁻¹: 68, 104, 150, 221, 248, 289, 304, 364, 429, 460, 503, 555, 643, 686, 727, 798, 830, 869, 881, 936, 964, 1006, 1017, 1073, 1098, 1112, 1132, 1143, 1168, 1211, 1233, 1264, 1302, 1308, 1318, 1336, 1371, 1391, 1397, 1405, 1464, 1471, 1473, 1480, 1483, 1500, 1521, 2982, 3000, 3021, 3026, 3038, 3057, 3070, 3078, 3090, 3111, 3127, 3481, 3681
Zero-point energy: 122.2 kcal/mol
Entropy at 298.15 K (vibrations below 60 cm^-1 counted as 60): 394.1 J/(mol K)
Rotational constants (GHz): 2.943, 0.793, 0.659

O=C(N[C@H]1CC[C@H]2CN(C(F)(F)F)CS[C@H]2CC1)c1ccccc1, C17H21F3N2OS:

45
C17H21F3N2OS
H 3.89 2.63 -2.39
H -3.65 -2.17 3.43
C -0.97 1.46 -0.71
H -0.02 3.07 0.34
N 4.11 0.89 -1.20
H -5.80 -3.43 3.40
H 2.57 -0.61 0.06
C 0.04 2.59 -0.64
H 0.31 -1.47 0.49
C -0.76 0.36 0.32
H 3.99 1.09 -3.28
H 2.03 3.23 -0.93
C -5.31 -3.10 0.07
S 1.80 1.47 -2.48
H 2.00 2.07 1.16
F 5.74 -0.11 -2.38
C -5.33 -3.14 2.47
C -4.12 -2.38 0.09
C 1.51 2.26 -0.87
H -0.65 0.79 1.32
H 4.22 1.06 0.87
F 6.28 1.68 -1.31
C 0.46 -0.51 0.01
H 4.05 2.61 0.04
C 2.21 1.49 0.26
C -3.53 -2.04 1.30
C -2.25 -1.26 1.40
C 5.47 0.59 -1.28
C -5.92 -3.47 1.26
F 5.86 -0.13 -0.23
H 1.85 -0.14 1.59
C 1.80 0.02 0.51
C 3.72 1.56 0.05
C -4.14 -2.43 2.50
C 3.60 1.57 -2.38
H 0.50 -0.67 -1.07
H -3.64 -2.13 -0.85
H -0.24 3.35 -1.38
H -2.66 -0.33 -0.37
N -1.96 -0.47 0.34
H -1.96 1.90 -0.55
H -6.85 -4.03 1.24
H -5.75 -3.38 -0.88
H -0.97 1.01 -1.71
O -1.52 -1.34 2.37

Vibrational wavenumbers, cm⁻¹: 15, 26, 34, 43, 58, 69, 84, 120, 138, 140, 164, 190, 212, 223, 261, 272, 289, 311, 332, 350, 362, 379, 404, 411, 421, 432, 441, 456, 470, 505, 570, 578, 598, 610, 625, 626, 684, 703, 708, 716, 722, 786, 797, 812, 814, 844, 864, 880, 896, 913, 918, 932, 946, 977, 995, 1004, 1012, 1017, 1024, 1040, 1048, 1076, 1095, 1102, 1111, 1124, 1138, 1148, 1166, 1168, 1174, 1179, 1199, 1202, 1246, 1252, 1259, 1270, 1279, 1286, 1297, 1308, 1329, 1329, 1342, 1351, 1357, 1363, 1368, 1378, 1396, 1403, 1406, 1413, 1422, 1432, 1480, 1482, 1482, 1486, 1494, 1506, 1511, 1521, 1551, 1629, 1652, 1724, 2984, 2996, 3000, 3010, 3012, 3023, 3026, 3038, 3048, 3062, 3075, 3086, 3101, 3124, 3149, 3177, 3186, 3196, 3207, 3213, 3650
Zero-point energy: 230.9 kcal/mol
Entropy at 298.15 K (vibrations below 60 cm^-1 counted as 60): 637.9 J/(mol K)
Rotational constants (GHz): 0.579, 0.078, 0.075